**Computed conformers (gas phase, atoms numbered as in the SMILES, hydrogens last, machine-learned potential, ±0.4 kJ/mol)**

**NCC[C@H](C(=O)O)c1ccc(Cl)cc1**

{"conformer": "1", "shape": "H15-N1-C2-C3 69°; N1-C2-C3-C4 59°; C2-C3-C4-C5 -177°; C3-C4-C5-O6 -28°; C4-C5-O7-H22 177°", "delta_e_kj_per_mol": 0.00}
{"conformer": "2", "shape": "H15-N1-C2-C3 170°; N1-C2-C3-C4 -61°; C2-C3-C4-C5 -67°; C3-C4-C5-O6 -28°; C4-C5-O7-H22 177°", "delta_e_kj_per_mol": 1.44}
{"conformer": "3", "shape": "H15-N1-C2-C3 162°; N1-C2-C3-C4 58°; C2-C3-C4-C5 177°; C3-C4-C5-O6 -34°; C4-C5-O7-H22 177°", "delta_e_kj_per_mol": 4.58}
{"conformer": "4", "shape": "H15-N1-C2-C3 -61°; N1-C2-C3-C4 178°; C2-C3-C4-C5 -66°; C3-C4-C5-O6 -36°; C4-C5-O7-H22 177°", "delta_e_kj_per_mol": 5.52}
{"conformer": "5", "shape": "H15-N1-C2-C3 70°; N1-C2-C3-C4 59°; C2-C3-C4-C5 -173°; C3-C4-C5-O6 132°; C4-C5-O7-H22 -178°", "delta_e_kj_per_mol": 5.66}

**NCC[C@H](C(=O)O)c1ccc([N+](=O)[O-])cc1**

{"conformer": "1", "shape": "H17-N1-C2-C3 -73°; N1-C2-C3-C4 -62°; C2-C3-C4-C5 -68°; C3-C4-C5-O6 -28°; C4-C5-O7-H24 177°", "delta_e_kj_per_mol": 0.00}
{"conformer": "2", "shape": "H17-N1-C2-C3 -177°; N1-C2-C3-C4 -52°; C2-C3-C4-C5 76°; C3-C4-C5-O6 34°; C4-C5-O7-H24 -176°", "delta_e_kj_per_mol": 3.39}
{"conformer": "3", "shape": "H17-N1-C2-C3 82°; N1-C2-C3-C4 -58°; C2-C3-C4-C5 -57°; C3-C4-C5-O6 -67°; C4-C5-O7-H24 -178°", "delta_e_kj_per_mol": 3.93}
{"conformer": "4", "shape": "H17-N1-C2-C3 -160°; N1-C2-C3-C4 65°; C2-C3-C4-C5 -100°; C3-C4-C5-O6 -117°; C4-C5-O7-H24 -6°; hydrogen bond O7-H···N1 1.78 Å", "delta_e_kj_per_mol": 4.65}
{"conformer": "5", "shape": "H17-N1-C2-C3 57°; N1-C2-C3-C4 178°; C2-C3-C4-C5 -67°; C3-C4-C5-O6 -36°; C4-C5-O7-H24 177°", "delta_e_kj_per_mol": 4.97}

**NCC[C@H](C(=O)O)c1ccco1**

{"conformer": "1", "shape": "H13-N1-C2-C3 -177°; N1-C2-C3-C4 -45°; C2-C3-C4-C5 -53°; C3-C4-C5-O6 -100°; C4-C5-O7-H20 -9°; hydrogen bond O7-H···N1 1.86 Å", "delta_e_kj_per_mol": 0.00}
{"conformer": "2", "shape": "H13-N1-C2-C3 71°; N1-C2-C3-C4 61°; C2-C3-C4-C5 -173°; C3-C4-C5-O6 4°; C4-C5-O7-H20 -179°", "delta_e_kj_per_mol": 0.60}
{"conformer": "3", "shape": "H13-N1-C2-C3 -72°; N1-C2-C3-C4 -62°; C2-C3-C4-C5 -70°; C3-C4-C5-O6 -13°; C4-C5-O7-H20 178°", "delta_e_kj_per_mol": 2.07}
{"conformer": "4", "shape": "H13-N1-C2-C3 155°; N1-C2-C3-C4 -68°; C2-C3-C4-C5 88°; C3-C4-C5-O6 133°; C4-C5-O7-H20 1°; hydrogen bond O7-H···N1 1.72 Å", "delta_e_kj_per_mol": 2.67}
{"conformer": "5", "shape": "H13-N1-C2-C3 71°; N1-C2-C3-C4 61°; C2-C3-C4-C5 -173°; C3-C4-C5-O6 -123°; C4-C5-O7-H20 179°", "delta_e_kj_per_mol": 4.28}

**Nc1ccc([C@H](CCCO)C(=O)O)cc1**

{"conformer": "1", "shape": "H16-N1-C2-C3 -27°; C4-C5-C6-C7 -121°; C5-C6-C7-C8 56°; C6-C7-C8-C9 59°; C7-C8-C9-O10 55°", "delta_e_kj_per_mol": 0.00}
{"conformer": "2", "shape": "H16-N1-C2-C3 156°; C4-C5-C6-C7 66°; C5-C6-C7-C8 174°; C6-C7-C8-C9 178°; C7-C8-C9-O10 65°", "delta_e_kj_per_mol": 0.42}
{"conformer": "3", "shape": "H16-N1-C2-C3 156°; C4-C5-C6-C7 -113°; C5-C6-C7-C8 180°; C6-C7-C8-C9 -56°; C7-C8-C9-O10 -55°", "delta_e_kj_per_mol": 0.45}
{"conformer": "4", "shape": "H16-N1-C2-C3 -157°; C4-C5-C6-C7 -115°; C5-C6-C7-C8 173°; C6-C7-C8-C9 178°; C7-C8-C9-O10 176°", "delta_e_kj_per_mol": 0.65}
{"conformer": "5", "shape": "H16-N1-C2-C3 156°; C4-C5-C6-C7 -113°; C5-C6-C7-C8 179°; C6-C7-C8-C9 -65°; C7-C8-C9-O10 72°", "delta_e_kj_per_mol": 2.77}

**Nc1ccc([C@H](Cc2ccccc2)C(=O)O)cc1**

{"conformer": "1", "shape": "H19-N1-C2-C3 -26°; C4-C5-C6-C7 -105°; C5-C6-C7-C8 61°; C6-C7-C8-C9 -94°; C5-C6-C14-O15 93°", "delta_e_kj_per_mol": 0.00}
{"conformer": "2", "shape": "H19-N1-C2-C3 27°; C4-C5-C6-C7 70°; C5-C6-C7-C8 65°; C6-C7-C8-C9 89°; C5-C6-C14-O15 93°", "delta_e_kj_per_mol": 0.04}
{"conformer": "3", "shape": "H19-N1-C2-C3 -27°; C4-C5-C6-C7 -116°; C5-C6-C7-C8 170°; C6-C7-C8-C9 93°; C5-C6-C14-O15 87°", "delta_e_kj_per_mol": 0.47}
{"conformer": "4", "shape": "H19-N1-C2-C3 156°; C4-C5-C6-C7 -117°; C5-C6-C7-C8 65°; C6-C7-C8-C9 -91°; C5-C6-C14-O15 -102°", "delta_e_kj_per_mol": 5.44}
{"conformer": "5", "shape": "H19-N1-C2-C3 -27°; C4-C5-C6-C7 -125°; C5-C6-C7-C8 174°; C6-C7-C8-C9 -80°; C5-C6-C14-O15 -102°", "delta_e_kj_per_mol": 6.74}

**Nc1ccc(C[C@H](C(=O)O)c2ccco2)cc1**

{"conformer": "1", "shape": "H18-N1-C2-C3 -27°; C4-C5-C6-C7 93°; C5-C6-C7-C8 -65°; C6-C7-C8-O9 -46°; C7-C8-O10-H25 178°", "delta_e_kj_per_mol": 0.00}
{"conformer": "2", "shape": "H18-N1-C2-C3 156°; C4-C5-C6-C7 89°; C5-C6-C7-C8 -175°; C6-C7-C8-O9 -4°; C7-C8-O10-H25 180°", "delta_e_kj_per_mol": 0.02}
{"conformer": "3", "shape": "H18-N1-C2-C3 -156°; C4-C5-C6-C7 -97°; C5-C6-C7-C8 61°; C6-C7-C8-O9 -118°; C7-C8-O10-H25 -179°", "delta_e_kj_per_mol": 1.53}
{"conformer": "4", "shape": "H18-N1-C2-C3 -26°; C4-C5-C6-C7 99°; C5-C6-C7-C8 -67°; C6-C7-C8-O9 -32°; C7-C8-O10-H25 178°", "delta_e_kj_per_mol": 1.92}